Calculated bond lengths and angles (isolated molecules, atoms numbered as in the SMILES, hydrogens last)

O=C[C@H]1C[C@@H]([N+](=O)[O-])OC1=O

bond,length (Å)
O1=C2,1.201
C2-C3,1.524
C3-C4,1.519
C4-C5,1.528
C5-N6,1.519
N6=O7,1.217
N6-O8,1.218
C5-O9,1.392
O9-C10,1.377
C10=O11,1.187
C10-C3,1.517

angle,value (degrees)
O1-C2-C3,122.6
C2-C3-C4,114.6
C2-C3-C10,110.8
C4-C3-C10,104.6
C3-C4-C5,101.9
C4-C5-N6,108.3
C4-C5-O9,107.6
N6-C5-O9,108.3
C5-N6-O7,116.2
C5-N6-O8,116.8
O7-N6-O8,126.8
C5-O9-C10,110.2
O9-C10-O11,122.5
O9-C10-C3,108.9

O=C[C@H]1C[C@@H](c2ccccc2)OC1=O

bond,length (Å)
O1=C2,1.205
C2-C3,1.511
C3-C4,1.516
C4-C5,1.531
C5-C6,1.498
C6:C7,1.392
C7:C8,1.391
C8:C9,1.390
C9:C10,1.392
C10:C11,1.389
C5-O12,1.446
O12-C13,1.349
C13=O14,1.196
C13-C3,1.524
C11:C6,1.393

angle,value (degrees)
O1-C2-C3,123.0
C2-C3-C4,116.2
C2-C3-C13,110.6
C4-C3-C13,103.4
C3-C4-C5,102.3
C4-C5-C6,114.6
C4-C5-O12,104.7
C6-C5-O12,110.1
C5-C6-C7,119.4
C5-C6-C11,121.0
C7-C6-C11,119.6
C6-C7-C8,120.4
C7-C8-C9,119.9
C8-C9-C10,119.8

C=CCC(=O)CC(=O)O

bond,length (Å)
C1=C2,1.331
C2-C3,1.504
C3-C4,1.511
C4=O5,1.217
C4-C6,1.509
C6-C7,1.524
C7=O8,1.199
C7-O9,1.332

angle,value (degrees)
C1-C2-C3,123.9
C2-C3-C4,108.7
C3-C4-O5,121.1
C3-C4-C6,116.2
O5-C4-C6,122.7
C4-C6-C7,118.8
C6-C7-O8,120.5
C6-C7-O9,117.1
O8-C7-O9,122.3

CS(=O)(=O)C(=O)CC(=O)O

bond,length (Å)
C1-S2,1.760
S2=O3,1.435
S2=O4,1.432
S2-C5,1.850
C5=O6,1.195
C5-C7,1.506
C7-C8,1.509
C8=O9,1.203
C8-O10,1.337

angle,value (degrees)
C1-S2-O3,109.7
C1-S2-O4,109.5
C1-S2-C5,101.8
O3-S2-O4,120.5
O3-S2-C5,106.9
O4-S2-C5,106.8
S2-C5-O6,119.1
S2-C5-C7,114.6
O6-C5-C7,126.3
C5-C7-C8,108.2
C7-C8-O9,124.2
C7-C8-O10,111.8
O9-C8-O10,124.1

N#CC(=O)CC(=O)O

bond,length (Å)
N1#C2,1.157
C2-C3,1.476
C3=O4,1.202
C3-C5,1.507
C5-C6,1.508
C6=O7,1.200
C6-O8,1.341

angle,value (degrees)
N1-C2-C3,177.1
C2-C3-O4,120.6
C2-C3-C5,115.3
O4-C3-C5,124.1
C3-C5-C6,110.6
C5-C6-O7,124.6
C5-C6-O8,111.2
O7-C6-O8,124.2

C#CC(=O)CCC(=O)C(C)C

bond,length (Å)
C1#C2,1.206
C2-C3,1.456
C3=O4,1.211
C3-C5,1.509
C5-C6,1.513
C6-C7,1.517
C7=O8,1.212
C7-C9,1.514
C9-C10,1.533
C9-C11,1.520

angle,value (degrees)
C1-C2-C3,178.2
C2-C3-O4,121.3
C2-C3-C5,115.6
O4-C3-C5,123.1
C3-C5-C6,111.5
C5-C6-C7,112.0
C6-C7-O8,121.1
C6-C7-C9,116.6
O8-C7-C9,122.3
C7-C9-C10,107.9
C7-C9-C11,111.5
C10-C9-C11,111.2